# Vibrations of COC(=O)[C@H](CN)C(=O)O, C5H9NO4 (computed, gas phase, harmonic)

Harmonic vibrations (cm^-1): 31, 79, 112, 146, 165, 205, 240, 299, 316, 360, 410, 423, 509, 617, 688, 740, 809, 869, 885, 943, 969, 1009, 1021, 1050, 1125, 1176, 1186, 1218, 1256, 1271, 1297, 1357, 1369, 1426, 1480, 1499, 1504, 1506, 1518, 1641, 1775, 1836, 3047, 3070, 3096, 3106, 3154, 3189, 3218, 3514, 3605
Zero-point energy: 403 kJ/mol
Entropy at 298.15 K (vibrations below 60 cm^-1 counted as 60): 418.2 J/(mol K)
Rotational constants (GHz): 1.707, 1.177, 0.828